## Bond dissociation enthalpy by substituent (computed, gas phase, 298.15 K, ±0.5 kcal/mol)

substituent,molecule,product,bond dissociation enthalpy (kcal/mol)
tert-butyl,CC(C)(C)c1ncccc1Br,CC(C)(C)c1ncc[c]c1Br + [H],112.7
dimethylamino,CN(C)c1ncccc1Br,CN(C)c1ncc[c]c1Br + [H],112.9
phenyl,Brc1cccnc1-c1ccccc1,Brc1[c]ccnc1-c1ccccc1 + [H],113.1
ethyl,CCc1ncccc1Br,CCc1ncc[c]c1Br + [H],113.1
benzyl,Brc1cccnc1Cc1ccccc1,Brc1[c]ccnc1Cc1ccccc1 + [H],113.2
aminomethyl,NCc1ncccc1Br,NCc1ncc[c]c1Br + [H],113.2
amino,Nc1ncccc1Br,Nc1ncc[c]c1Br + [H],113.2
methyl,Cc1ncccc1Br,Cc1ncc[c]c1Br + [H],113.2
vinyl,C=Cc1ncccc1Br,C=Cc1ncc[c]c1Br + [H],113.3
methylthio,CSc1ncccc1Br,CSc1ncc[c]c1Br + [H],113.3
bromo,Brc1cccnc1Br,Brc1[c]ccnc1Br + [H],113.4
acetyl,CC(=O)c1ncccc1Br,CC(=O)c1ncc[c]c1Br + [H],113.4
mercapto,Sc1ncccc1Br,Sc1ncc[c]c1Br + [H],113.4
chloro,Clc1ncccc1Br,Clc1ncc[c]c1Br + [H],113.6
methoxycarbonyl,COC(=O)c1ncccc1Br,COC(=O)c1ncc[c]c1Br + [H],113.6
hydroxymethyl,OCc1ncccc1Br,OCc1ncc[c]c1Br + [H],113.7
formyl,O=Cc1ncccc1Br,O=Cc1ncc[c]c1Br + [H],113.7
acetoxy,CC(=O)Oc1ncccc1Br,CC(=O)Oc1ncc[c]c1Br + [H],113.9
cyano,N#Cc1ncccc1Br,N#Cc1ncc[c]c1Br + [H],114.1
nitro,O=[N+]([O-])c1ncccc1Br,O=[N+]([O-])c1ncc[c]c1Br + [H],114.2

substituent,molecule,product,bond dissociation enthalpy (kcal/mol)
H,CC(=O)c1ccccc1 (acetophenone),CC(=O)c1[c]cccc1 + [H],111.8
carboxymethyl,CC(=O)c1cccc(CC(=O)O)c1,CC(=O)c1[c]ccc(CC(=O)O)c1 + [H],112.0
allyl,C=CCc1cccc(C(C)=O)c1,C=CCc1cc[c]c(C(C)=O)c1 + [H],112.1
ethyl,CCc1cccc(C(C)=O)c1,CCc1cc[c]c(C(C)=O)c1 + [H],112.1
carbamoyl,CC(=O)c1cccc(C(N)=O)c1,CC(=O)c1[c]ccc(C(N)=O)c1 + [H],112.1
2-hydroxyethyl,CC(=O)c1cccc(CCO)c1,CC(=O)c1[c]ccc(CCO)c1 + [H],112.1
chloromethyl,CC(=O)c1cccc(CCl)c1,CC(=O)c1[c]ccc(CCl)c1 + [H],112.1
benzyl,CC(=O)c1cccc(Cc2ccccc2)c1,CC(=O)c1[c]ccc(Cc2ccccc2)c1 + [H],112.2
formyl,CC(=O)c1cccc(C=O)c1,CC(=O)c1[c]ccc(C=O)c1 + [H],112.2
cyclopropyl,CC(=O)c1cccc(C2CC2)c1,CC(=O)c1[c]ccc(C2CC2)c1 + [H],112.3
methoxycarbonyl,COC(=O)c1cccc(C(C)=O)c1,COC(=O)c1cc[c]c(C(C)=O)c1 + [H],112.5
carboxy,CC(=O)c1cccc(C(=O)O)c1,CC(=O)c1[c]ccc(C(=O)O)c1 + [H],112.6
mercapto,CC(=O)c1cccc(S)c1,CC(=O)c1[c]ccc(S)c1 + [H],112.6
acetoxy,CC(=O)Oc1cccc(C(C)=O)c1,CC(=O)Oc1cc[c]c(C(C)=O)c1 + [H],112.6
bromo,CC(=O)c1cccc(Br)c1,CC(=O)c1[c]ccc(Br)c1 + [H],112.6
chloro,CC(=O)c1cccc(Cl)c1,CC(=O)c1[c]ccc(Cl)c1 + [H],112.7
methoxy,COc1cccc(C(C)=O)c1,COc1cc[c]c(C(C)=O)c1 + [H],112.9
amino,CC(=O)c1cccc(N)c1,CC(=O)c1[c]ccc(N)c1 + [H],112.9
fluoro,CC(=O)c1cccc(F)c1,CC(=O)c1[c]ccc(F)c1 + [H],112.9
dimethylamino,CC(=O)c1cccc(N(C)C)c1,CC(=O)c1[c]ccc(N(C)C)c1 + [H],113.0

substituent,molecule,product,bond dissociation enthalpy (kcal/mol)
methoxy,C=CC(=O)COC,[CH]=C + COC[C]=O,94.6
amino,C=CC(=O)CN,[CH]=C + NC[C]=O,94.7
isopropyl,C=CC(=O)CC(C)C,[CH]=C + CC(C)C[C]=O,94.9
methyl,C=CC(=O)CC,[CH]=C + CC[C]=O,95.1
phenyl,C=CC(=O)Cc1ccccc1,[CH]=C + O=[C]Cc1ccccc1,95.4
4-fluorophenyl,C=CC(=O)Cc1ccc(F)cc1,[CH]=C + O=[C]Cc1ccc(F)cc1,95.5
2-hydroxyethyl,C=CC(=O)CCCO,[CH]=C + O=[C]CCCO,95.5
4-nitrophenyl,C=CC(=O)Cc1ccc([N+](=O)[O-])cc1,[CH]=C + O=[C]Cc1ccc([N+](=O)[O-])cc1,95.6
4-cyanophenyl,C=CC(=O)Cc1ccc(C#N)cc1,[CH]=C + N#Cc1ccc(C[C]=O)cc1,95.6
methoxymethyl,C=CC(=O)CCOC,[CH]=C + COCC[C]=O,95.8
methylthio,C=CC(=O)CSC,[CH]=C + CSC[C]=O,95.9
2-furyl,C=CC(=O)Cc1ccco1,[CH]=C + O=[C]Cc1ccco1,95.9
methoxycarbonyl,C=CC(=O)CC(=O)OC,[CH]=C + COC(=O)C[C]=O,96.1
fluoromethyl,C=CC(=O)CCF,[CH]=C + O=[C]CCF,96.3
acetyl,C=CC(=O)CC(C)=O,[CH]=C + CC(=O)C[C]=O,96.4
hydroxymethyl,C=CC(=O)CCO,[CH]=C + O=[C]CCO,96.4
trifluoromethoxy,C=CC(=O)COC(F)(F)F,[CH]=C + O=[C]COC(F)(F)F,96.5
carbamoyl,C=CC(=O)CC(N)=O,[CH]=C + NC(=O)C[C]=O,96.6
hydroxy,C=CC(=O)CO,[CH]=C + O=[C]CO,98.0
acetamido,C=CC(=O)CNC(C)=O,[CH]=C + CC(=O)NC[C]=O,98.1